Geometry (computed, gas phase, Å, at the energy minimum):

Nc1ccc([N+](=O)[O-])[nH]1, C4H5N3O2

14
C4H5N3O2
O 2.86 -1.60 -0.67
N -2.31 0.87 0.12
C 0.89 -0.57 -0.26
H 2.06 0.05 1.47
C -0.05 0.76 1.26
C 1.13 0.07 0.93
H -2.60 1.50 0.85
H -0.22 1.38 2.12
H -2.53 1.27 -0.78
O 1.23 -1.83 -2.10
N -0.39 -0.30 -0.67
H -0.81 -0.73 -1.47
C -0.97 0.51 0.25
N 1.72 -1.38 -1.06

Rotational constants (GHz): 4.277, 1.142, 0.903

CN(C)/C=N\C(=O)CS(C)(=O)=O, C6H12N2O3S

24
C6H12N2O3S
H 2.82 -0.16 1.66
H 0.67 -1.49 3.76
H 0.27 2.49 -1.90
N 1.68 0.56 0.13
O -0.93 -0.79 -2.06
C 1.84 -0.18 1.19
H 2.37 -1.44 3.27
H -0.25 -1.33 0.09
H -1.06 -0.66 1.50
C 0.49 1.09 -0.26
H 1.31 1.09 -2.27
H -0.56 -2.37 1.48
N 1.00 -1.04 1.74
H -3.20 0.83 -2.39
C 0.42 1.42 -1.74
O -0.43 1.41 0.48
C -0.30 -1.36 1.17
C 1.37 -1.74 2.96
H 1.35 -2.82 2.80
C -2.37 1.37 -1.95
O -0.80 0.83 -3.95
H -2.38 1.33 -0.87
H -2.37 2.40 -2.30
S -0.92 0.57 -2.54

Rotational constants (GHz): 1.868, 0.447, 0.428

C(=C\c1cnsn1)/c1cnccn1, C8H6N4S

19
C8H6N4S
N 0.66 1.74 0.04
C -0.03 -2.34 -1.12
H -1.56 0.89 2.41
H -1.13 -0.98 0.92
N -0.71 2.76 2.27
C 0.14 3.50 1.56
N -0.86 -3.17 -0.48
H 0.29 4.53 1.88
H 1.30 -2.50 -2.90
C 0.82 2.99 0.46
S -0.82 -4.59 -1.25
H 0.88 -0.38 -1.29
C -0.43 -0.40 0.34
H 1.51 3.61 -0.10
C -0.88 1.51 1.85
C 0.18 -0.97 -0.71
N 0.25 -4.23 -2.42
C -0.20 0.99 0.75
C 0.60 -2.97 -2.23

Rotational constants (GHz): 3.146, 0.265, 0.245

N#Cc1ccc(CBc2cccs2)cc1, C12H10BNS

25
C12H10BNS
S 1.71 2.10 -1.46
H 2.01 -1.41 0.28
B 1.75 -0.24 0.18
C 2.49 -0.17 -2.32
N -5.43 -1.78 1.30
C 2.21 1.99 -3.08
H 0.04 -1.69 2.66
C -4.33 -1.40 1.32
C -2.98 -0.92 1.35
H -3.39 0.77 0.09
C -1.33 0.69 0.68
H -1.06 1.59 0.13
H 1.11 1.58 1.32
C -2.63 0.24 0.65
C -0.35 0.01 1.41
C -0.71 -1.15 2.10
H -2.29 -2.51 2.61
H 1.56 0.22 2.34
H 2.75 -1.22 -2.35
H 2.97 0.44 -4.39
C 1.08 0.50 1.40
C 2.61 0.71 -3.41
C 2.01 0.42 -1.16
H 2.20 2.86 -3.72
C -2.01 -1.62 2.07

Rotational constants (GHz): 1.284, 0.237, 0.224